# Reaction thermochemistry, calculated (isolated molecules, 298.15 K, ±0.03 eV)

reaction: type | ΔH (eV) | ΔG (eV) | log10 K
Oc1nc(C2(Cl)CC2)cs1 + hydrogen chloride (Cl) -> Oc1nc(C2CC2)cs1 + chlorine (ClCl): reverse of the chlorination of a saturated carbon | 1.171 | 1.138 | -19.2
CCCc1csc(O)n1 -> Oc1nc(C2CC2)cs1 + hydrogen ([H][H]): reverse of the opening of the three-membered ring with hydrogen | 1.602 | 1.264 | -21.4
CC(C)c1csc(O)n1 -> Oc1nc(C2CC2)cs1 + hydrogen ([H][H]): reverse of the opening of the three-membered ring with hydrogen | 1.657 | 1.313 | -22.2
Oc1nc(C2CC2)c(Cl)s1 + hydrogen chloride (Cl) -> Oc1nc(C2CC2)cs1 + chlorine (ClCl): reverse of the chlorination of the aromatic ring | 1.155 | 1.135 | -19.2
O=[N+]([O-])c1sc(O)nc1C1CC1 + water (O) -> Oc1nc(C2CC2)cs1 + nitric acid (O[N+](=O)[O-]): reverse of the nitration of the aromatic ring with nitric acid | 1.216 | 1.146 | -19.4
Oc1nc(C2CC2Cl)cs1 + hydrogen chloride (Cl) -> Oc1nc(C2CC2)cs1 + chlorine (ClCl): reverse of the chlorination of a saturated carbon | 1.296 | 1.272 | -21.5